Proton affinities of CC(=O)NCC(=O)NCS(C)(=O)=O, computed (gas phase, 298.15 K, from a machine-learned potential, ±0.6 kcal/mol):

| ion formed | atom | proton affinity (kcal/mol) |
| --- | --- | --- |
| CC(=[OH+])NCC(=O)NCS(C)(=O)=O | O | 216.4 |
| CC(=O)NCC(=[OH+])NCS(C)(=O)=O | O | 215.9 |